# Conformers (calculated, isolated molecules, atoms numbered as in the SMILES, hydrogens last, from a machine-learned potential, ±0.4 kJ/mol)

## C[C@](CNO)([C@H]1CC[C@@H]1NN)[C@H](N)O

conformer	shape	energy above the lowest (kJ/mol)
1	C1-C2-C3-N4 -170°; C2-C3-N4-O5 -171°; C3-N4-O5-H21 -124°; C1-C2-C6-C7 73°; C8-C9-N10-N11 165°; hydrogen bond N4-H···O14 2.11 Å	0.00
2	C1-C2-C3-N4 150°; C2-C3-N4-O5 151°; C3-N4-O5-H21 125°; C1-C2-C6-C7 55°; C8-C9-N10-N11 -41°; hydrogen bond N4-H···O14 2.19 Å	2.99
3	C1-C2-C3-N4 88°; C2-C3-N4-O5 -55°; C3-N4-O5-H21 -124°; C1-C2-C6-C7 64°; C8-C9-N10-N11 60°	4.35
4	C1-C2-C3-N4 176°; C2-C3-N4-O5 -168°; C3-N4-O5-H21 -125°; C1-C2-C6-C7 34°; C8-C9-N10-N11 65°; hydrogen bond N4-H···N13 2.18 Å	14.05
5	C1-C2-C3-N4 51°; C2-C3-N4-O5 177°; C3-N4-O5-H21 123°; C1-C2-C6-C7 -44°; C8-C9-N10-N11 -46°; hydrogen bond N4-H···O14 2.13 Å	19.15

## C[C@](CNO)([C@@H](N)O)[C@H]1CC[C@@H]1NN

conformer	shape	energy above the lowest (kJ/mol)
1	C1-C2-C3-N4 -161°; C2-C3-N4-O5 -85°; C3-N4-O5-H21 96°; C1-C2-C6-N7 -54°; C2-C6-N7-H23 -179°	0.00
2	C1-C2-C3-N4 -158°; C2-C3-N4-O5 -152°; C3-N4-O5-H21 -125°; C1-C2-C6-N7 73°; C2-C6-N7-H23 70°	4.57
3	C1-C2-C3-N4 -148°; C2-C3-N4-O5 -70°; C3-N4-O5-H21 94°; C1-C2-C6-N7 71°; C2-C6-N7-H23 47°; hydrogen bond O5-H···O8 1.93 Å	14.54
4	C1-C2-C3-N4 175°; C2-C3-N4-O5 179°; C3-N4-O5-H21 -119°; C1-C2-C6-N7 -58°; C2-C6-N7-H23 -167°	16.91
5	C1-C2-C3-N4 -54°; C2-C3-N4-O5 179°; C3-N4-O5-H21 120°; C1-C2-C6-N7 -174°; C2-C6-N7-H23 -172°; hydrogen bond N13-H···O8 2.25 Å	18.19

## NNCC(=O)N[C@H]1CC[C@H](CC(=O)c2nnn(C(=O)O)n2)CS1

conformer	shape	energy above the lowest (kJ/mol)
1	H24-N1-N2-C3 33°; N1-N2-C3-C4 80°; N2-C3-C4-O5 -159°; C3-C4-N6-C7 175°; C4-N6-C7-C8 127°; N6 on C7 equatorial; C11 on C10 equatorial	0.00
2	H24-N1-N2-C3 -80°; N1-N2-C3-C4 80°; N2-C3-C4-O5 -161°; C3-C4-N6-C7 172°; C4-N6-C7-C8 78°; N6 on C7 axial; C11 on C10 axial	1.95
3	H24-N1-N2-C3 85°; N1-N2-C3-C4 -62°; N2-C3-C4-O5 -21°; C3-C4-N6-C7 171°; C4-N6-C7-C8 77°; N6 on C7 axial; C11 on C10 axial	2.88
4	H24-N1-N2-C3 -40°; N1-N2-C3-C4 171°; N2-C3-C4-O5 -71°; C3-C4-N6-C7 -172°; C4-N6-C7-C8 49°	3.80
5	H24-N1-N2-C3 159°; N1-N2-C3-C4 -165°; N2-C3-C4-O5 -155°; C3-C4-N6-C7 -176°; C4-N6-C7-C8 -53°; N6 on C7 equatorial; C11 on C10 equatorial	19.11